Relaxed molecules: computed positions (Å); atoms in the order of the SMILES, hydrogens last

CP(C)CO[P@](=O)(O)OP(=O)(O)O

atom x y z
C1 1.652 -1.566 0.414
P2 0.312 -2.649 1.038
C3 -0.364 -3.278 -0.545
C4 -0.960 -1.382 1.434
O5 -1.299 -0.504 0.319
P6 -1.057 1.022 0.383
O7 -0.595 1.574 1.659
O8 -2.361 1.609 -0.238
O9 0.063 1.299 -0.745
P10 0.512 2.835 -0.903
O11 -0.660 3.664 -1.181
O12 1.346 3.125 0.377
O13 1.612 2.801 -2.010
H14 2.030 -0.948 1.228
H15 2.471 -2.196 0.067
H16 1.327 -0.926 -0.405
H17 0.365 -3.953 -0.991
H18 -0.582 -2.472 -1.244
H19 -1.274 -3.845 -0.354
H20 -0.623 -0.775 2.273
H21 -1.888 -1.879 1.709
H22 -2.183 2.497 -0.606
H23 0.869 2.783 1.160
H24 1.289 3.162 -2.841

Angles: C1–P2–C3 100°, C1–P2–C4 100°, C3–P2–C4 100°, P2–C4–O5 114°, C4–O5–P6 122°, O5–P6–O7 117°, O5–P6–O8 103°, O5–P6–O9 104°, O7–P6–O8 118°, O7–P6–O9 109°, O8–P6–O9 104°, P6–O9–P10 115°, O9–P10–O11 110°, O9–P10–O12 104°, O9–P10–O13 104°, O11–P10–O12 119°, O11–P10–O13 116°, O12–P10–O13 102°

O=C(O)CCC(=O)OC(=O)C[SiH3]

atom x y z
O1 2.904 -1.054 0.202
C2 2.511 -2.192 0.234
O3 3.260 -3.213 0.686
C4 1.158 -2.654 -0.234
C5 0.266 -1.481 -0.588
C6 -0.060 -0.679 0.644
O7 -0.003 -1.093 1.760
O8 -0.373 0.667 0.474
C9 -1.097 1.107 -0.602
O10 -1.677 0.378 -1.357
C11 -1.121 2.596 -0.627
Si12 -2.365 3.301 0.609
H13 4.105 -2.834 0.957
H14 0.717 -3.269 0.548
H15 1.307 -3.295 -1.103
H16 0.736 -0.835 -1.325
H17 -0.673 -1.824 -1.017
H18 -0.138 2.991 -0.377
H19 -1.407 2.915 -1.627
H20 -2.435 4.757 0.394
H21 -3.686 2.696 0.363
H22 -1.926 3.014 1.984

Angles: O1–C2–O3 123°, O1–C2–C4 125°, O3–C2–C4 112°, C2–C4–C5 111°, C4–C5–C6 110°, C5–C6–O7 125°, C5–C6–O8 118°, O7–C6–O8 117°, C6–O8–C9 122°, O8–C9–O10 124°, O8–C9–C11 110°, O10–C9–C11 126°, C9–C11–Si12 112°

C#CC/C(O)=C\C1CC1

atom x y z
C1 -1.051 2.664 -2.282
C2 -0.469 2.174 -1.347
C3 0.159 1.573 -0.168
C4 -0.819 0.739 0.616
O5 -2.027 1.332 0.864
C6 -0.558 -0.464 1.130
C7 0.731 -1.189 0.992
C8 1.264 -1.563 -0.370
C9 0.701 -2.621 0.534
H10 -1.539 3.092 -3.122
H11 0.533 2.375 0.474
H12 1.009 0.963 -0.461
H13 -2.197 1.978 0.171
H14 -1.344 -0.926 1.715
H15 1.485 -0.967 1.737
H16 2.332 -1.541 -0.522
H17 0.670 -1.276 -1.226
H18 1.385 -3.319 0.991
H19 -0.266 -3.025 0.276

Angles: C1–C2–C3 176°, C2–C3–C4 112°, C3–C4–O5 115°, C3–C4–C6 125°, O5–C4–C6 120°, C4–C6–C7 125°, C6–C7–C8 121°, C6–C7–C9 118°, C8–C7–C9 60°, C7–C8–C9 60°, C7–C9–C8 60°

C=C(c1ccc(N)cc1)C1CC1

atom x y z
C1 2.504 -0.226 -0.745
C2 1.414 0.291 -0.160
C3 0.145 -0.457 -0.014
C4 -0.874 0.014 0.818
C5 -2.063 -0.684 0.984
C6 -2.281 -1.883 0.311
N7 -3.497 -2.562 0.426
C8 -1.280 -2.355 -0.543
C9 -0.097 -1.655 -0.698
C10 1.450 1.673 0.405
C11 2.251 2.757 -0.249
C12 0.748 2.789 -0.318
H13 3.411 0.353 -0.825
H14 2.525 -1.232 -1.139
H15 -0.743 0.945 1.349
H16 -2.831 -0.289 1.638
H17 -3.439 -3.546 0.227
H18 -3.983 -2.393 1.291
H19 -1.440 -3.273 -1.095
H20 0.644 -2.047 -1.379
H21 1.397 1.720 1.487
H22 2.744 3.474 0.390
H23 2.782 2.513 -1.156
H24 0.222 3.530 0.265
H25 0.292 2.541 -1.265

Angles: C1–C2–C3 123°, C1–C2–C10 120°, C3–C2–C10 117°, C2–C3–C4 121°, C2–C3–C9 122°, C4–C3–C9 117°, C3–C4–C5 122°, C4–C5–C6 121°, C5–C6–N7 121°, C5–C6–C8 118°, N7–C6–C8 121°, C6–C8–C9 121°, C3–C9–C8 122°, C2–C10–C11 121°, C2–C10–C12 120°, C11–C10–C12 60°, C10–C11–C12 60°, C10–C12–C11 60°